# Enthalpies of isomers, calculated (gas phase, 298.15 K)

## C12H14O3 (±3 kJ/mol)

isomer: enthalpy above the lowest of these (kJ/mol)
- O=C(OCCO)c1cccc(C2CC2)c1: 31.9
- COC(=O)c1cccc(/C=C/CCO)c1: 0.0
- CC(=O)OC/C=C/c1cccc(CO)c1: 2.8

## C6H9ClO (±0.8 kJ/mol)

- C=CCO/C=C\CCl: 1.9
- C=CCO/C=C/CCl: 0.0